## Calculated conformers (isolated molecules, atoms numbered as in the SMILES, hydrogens last, ±0.4 kJ/mol)

### OB(O)[C@H]1C=C[C@@H](Cc2ccccc2)C=C1

conformer,shape,relative energy (kJ/mol)
1,H17-O1-B2-O3 -2°; O1-B2-O3-H18 176°; O1-B2-C4-C5 145°; C6-C7-C8-C9 61°; C7-C8-C9-C10 89°,0.0
2,H17-O1-B2-O3 1°; O1-B2-O3-H18 179°; O1-B2-C4-C5 77°; C6-C7-C8-C9 -174°; C7-C8-C9-C10 -102°,8.1
3,H17-O1-B2-O3 -3°; O1-B2-O3-H18 9°; O1-B2-C4-C5 -164°; C6-C7-C8-C9 59°; C7-C8-C9-C10 -96°,22.2
4,H17-O1-B2-O3 6°; O1-B2-O3-H18 -5°; O1-B2-C4-C5 26°; C6-C7-C8-C9 62°; C7-C8-C9-C10 89°,22.4

### OB(O)[C@H]1C=C[C@H](Cc2ccccc2)C=C1

conformer,shape,relative energy (kJ/mol)
1,H17-O1-B2-O3 2°; O1-B2-O3-H18 180°; O1-B2-C4-C5 82°; C6-C7-C8-C9 173°; C7-C8-C9-C10 103°,0.0
2,H17-O1-B2-O3 -179°; O1-B2-O3-H18 2°; O1-B2-C4-C5 -96°; C6-C7-C8-C9 -64°; C7-C8-C9-C10 -91°,3.0
3,H17-O1-B2-O3 -1°; O1-B2-O3-H18 179°; O1-B2-C4-C5 155°; C6-C7-C8-C9 -63°; C7-C8-C9-C10 87°,3.1

### OB(O)[C@H]1C=C[C@@H](Cl)C=C1

conformer,shape,relative energy (kJ/mol)
1,H11-O1-B2-O3 -180°; O1-B2-O3-H12 0°; O1-B2-C4-C5 -62°,0.0
2,H11-O1-B2-O3 -180°; O1-B2-O3-H12 180°; O1-B2-C4-C5 -61°,13.2
3,H11-O1-B2-O3 0°; O1-B2-O3-H12 0°; O1-B2-C4-C5 23°,25.0

18
OB(O)[C@H]1C=C[C@@H](Cl)C=C1 conformer 1, 0.0 kJ/mol
O -0.751 -1.797 -1.069
B 0.220 -0.986 -1.556
O 0.767 -1.269 -2.769
C 0.761 0.304 -0.775
C -0.369 1.265 -0.593
C -1.023 1.409 0.562
C -0.657 0.621 1.768
Cl -1.895 -0.744 1.963
C 0.696 0.009 1.695
C 1.341 -0.128 0.533
H -1.105 -1.544 -0.208
H 0.373 -2.053 -3.158
H 1.536 0.748 -1.402
H -0.680 1.839 -1.457
H -1.861 2.087 0.647
H -0.799 1.186 2.684
H 1.131 -0.348 2.618
H 2.315 -0.600 0.516

18
OB(O)[C@H]1C=C[C@@H](Cl)C=C1 conformer 2, 13.2 kJ/mol
O 0.296 2.067 -0.938
B 0.589 0.910 -1.568
O 1.084 1.028 -2.832
C 0.365 -0.526 -0.868
C 1.213 -0.601 0.362
C 0.723 -0.449 1.595
C -0.723 -0.206 1.839
Cl -0.949 1.585 2.232
C -1.588 -0.537 0.676
C -1.088 -0.687 -0.553
H -0.053 1.967 -0.047
H 1.282 0.187 -3.240
H 0.674 -1.305 -1.571
H 2.276 -0.752 0.227
H 1.375 -0.469 2.457
H -1.067 -0.687 2.750
H -2.651 -0.622 0.856
H -1.757 -0.902 -1.377

18
OB(O)[C@H]1C=C[C@@H](Cl)C=C1 conformer 3, 25.0 kJ/mol
O 2.320 -0.012 -1.525
B 1.161 -0.713 -1.375
O 0.559 -1.426 -2.371
C 0.499 -0.758 0.066
C 0.912 0.395 0.924
C 0.051 1.233 1.503
C -1.424 1.102 1.358
Cl -2.067 2.603 0.528
C -1.850 -0.093 0.582
C -0.986 -0.929 0.005
H 2.709 -0.040 -2.400
H 1.006 -1.407 -3.218
H 0.925 -1.675 0.502
H 1.974 0.550 1.061
H 0.409 2.060 2.100
H -1.920 1.143 2.325
H -2.915 -0.258 0.490
H -1.361 -1.775 -0.555

### OB(O)[C@H]1C=C[C@H](Cl)C=C1

conformer,shape,relative energy (kJ/mol)
1,H11-O1-B2-O3 -1°; O1-B2-O3-H12 179°; O1-B2-C4-C5 160°,0.0
2,H11-O1-B2-O3 0°; O1-B2-O3-H12 0°; O1-B2-C4-C5 -156°,15.5

18
OB(O)[C@H]1C=C[C@H](Cl)C=C1 conformer 1, 0.0 kJ/mol
O 0.922 -2.290 1.923
B 0.507 -1.036 1.605
O 0.981 0.021 2.321
C -0.481 -0.862 0.367
C -1.223 0.432 0.428
C -0.995 1.461 -0.392
C -0.026 1.392 -1.523
Cl -0.902 1.855 -3.054
C 0.583 0.045 -1.707
C 0.358 -0.971 -0.872
H 1.555 -2.288 2.644
H 0.631 0.858 2.007
H -1.182 -1.701 0.398
H -1.962 0.545 1.213
H -1.548 2.385 -0.285
H 0.736 2.166 -1.443
H 1.216 -0.086 -2.574
H 0.831 -1.926 -1.058

18
OB(O)[C@H]1C=C[C@H](Cl)C=C1 conformer 2, 15.5 kJ/mol
O -0.567 2.067 -1.891
B -1.099 0.923 -1.373
O -2.019 0.145 -2.014
C -0.668 0.504 0.094
C -0.820 -0.963 0.343
C 0.152 -1.736 0.829
C 1.490 -1.210 1.209
Cl 1.753 -1.524 2.994
C 1.662 0.245 0.952
C 0.688 1.015 0.464
H -0.887 2.312 -2.760
H -2.285 0.451 -2.882
H -1.407 1.029 0.722
H -1.772 -1.409 0.086
H -0.014 -2.794 0.981
H 2.289 -1.791 0.752
H 2.627 0.670 1.194
H 0.877 2.067 0.300

### OB(O)[C@H]1C=C[C@@H](S)C=C1

conformer,shape,relative energy (kJ/mol)
1,H11-O1-B2-O3 -179°; O1-B2-O3-H12 1°; O1-B2-C4-C5 -67°; C6-C7-S8-H17 177°,0.0
2,H11-O1-B2-O3 -178°; O1-B2-O3-H12 -1°; O1-B2-C4-C5 -23°; C6-C7-S8-H17 73°,3.5

19
OB(O)[C@H]1C=C[C@@H](S)C=C1 conformer 1, 0.0 kJ/mol
O -0.898 -1.689 1.175
B 0.263 -1.887 0.504
O 0.829 -3.126 0.525
C 1.012 -0.741 -0.324
C 0.175 -0.348 -1.504
C -0.557 0.767 -1.541
C -0.610 1.717 -0.384
S -2.208 1.367 0.484
C 0.550 1.547 0.543
C 1.286 0.434 0.564
H -1.261 -0.795 1.110
H 0.298 -3.742 1.036
H 1.954 -1.172 -0.672
H 0.167 -1.019 -2.354
H -1.160 1.004 -2.408
H -0.681 2.744 -0.737
H -2.036 2.229 1.496
H 0.769 2.363 1.220
H 2.106 0.348 1.267

19
OB(O)[C@H]1C=C[C@@H](S)C=C1 conformer 2, 3.5 kJ/mol
O -0.588 -1.036 1.980
B 0.293 -1.550 1.075
O 1.259 -2.404 1.503
C 0.272 -1.133 -0.462
C -1.075 -0.623 -0.864
C -1.356 0.677 -0.993
C -0.330 1.749 -0.807
S -0.675 2.750 0.702
C 1.064 1.215 -0.775
C 1.336 -0.083 -0.623
H -1.243 -0.471 1.562
H 1.215 -2.550 2.451
H 0.543 -2.014 -1.049
H -1.863 -1.351 -1.011
H -2.359 0.998 -1.242
H -0.431 2.498 -1.596
H -0.294 1.807 1.573
H 1.866 1.937 -0.852
H 2.365 -0.413 -0.573

### OB(O)[C@H]1C=C[C@H](S)C=C1

conformer,shape,relative energy (kJ/mol)
1,H11-O1-B2-O3 2°; O1-B2-O3-H12 -179°; O1-B2-C4-C5 80°; C6-C7-S8-H17 -63°,0.0
2,H11-O1-B2-O3 -179°; O1-B2-O3-H12 1°; O1-B2-C4-C5 -97°; C6-C7-S8-H17 164°,7.0
3,H11-O1-B2-O3 -179°; O1-B2-O3-H12 -180°; O1-B2-C4-C5 81°; C6-C7-S8-H17 158°,17.8
4,H11-O1-B2-O3 0°; O1-B2-O3-H12 0°; O1-B2-C4-C5 27°; C6-C7-S8-H17 166°,23.7

19
OB(O)[C@H]1C=C[C@H](S)C=C1 conformer 1, 0.0 kJ/mol
O 2.265 -0.799 2.280
B 1.815 -0.153 1.173
O 2.321 1.076 0.872
C 0.671 -0.843 0.307
C -0.628 -0.565 1.008
C -1.594 0.207 0.506
C -1.535 0.815 -0.859
S -3.021 0.355 -1.836
C -0.292 0.448 -1.607
C 0.665 -0.334 -1.099
H 2.909 -0.278 2.765
H 1.923 1.440 0.077
H 0.864 -1.920 0.322
H -0.751 -0.993 1.995
H -2.497 0.386 1.074
H -1.637 1.902 -0.799
H -2.771 -0.959 -1.829
H -0.221 0.803 -2.627
H 1.513 -0.590 -1.723

19
OB(O)[C@H]1C=C[C@H](S)C=C1 conformer 2, 7.0 kJ/mol
O -1.229 0.837 2.259
B -1.821 0.727 1.037
O -2.968 1.415 0.796
C -1.193 -0.138 -0.142
C -0.443 0.813 -1.030
C 0.880 0.789 -1.199
C 1.771 -0.243 -0.581
S 2.676 -1.060 -1.963
C 1.016 -1.252 0.224
C -0.310 -1.226 0.381
H -0.423 0.318 2.314
H -3.235 1.945 1.550
H -2.029 -0.566 -0.706
H -1.025 1.585 -1.519
H 1.358 1.525 -1.833
H 2.540 0.242 0.022
H 3.626 -1.629 -1.209
H 1.593 -2.063 0.652
H -0.785 -2.020 0.946

19
OB(O)[C@H]1C=C[C@H](S)C=C1 conformer 3, 17.8 kJ/mol
O 2.814 1.761 -0.962
B 1.560 1.244 -1.070
O 0.666 1.997 -1.758
C 1.135 -0.141 -0.385
C 0.831 0.150 1.057
C -0.384 0.047 1.599
C -1.582 -0.445 0.848
S -2.266 -1.871 1.795
C -1.257 -0.851 -0.555
C -0.036 -0.756 -1.086
H 3.419 1.191 -0.488
H -0.196 1.577 -1.792
H 1.992 -0.823 -0.437
H 1.647 0.509 1.673
H -0.536 0.304 2.639
H -2.366 0.314 0.866
H -3.503 -1.813 1.287
H -2.064 -1.284 -1.133
H 0.124 -1.109 -2.098

19
OB(O)[C@H]1C=C[C@H](S)C=C1 conformer 4, 23.7 kJ/mol
O 1.865 -2.208 1.097
B 0.666 -1.616 1.375
O -0.332 -2.213 2.089
C 0.443 -0.124 0.892
C 1.271 0.224 -0.307
C 0.780 0.785 -1.413
C -0.657 1.169 -1.571
S -0.691 2.997 -1.826
C -1.497 0.773 -0.402
C -1.005 0.211 0.703
H 1.974 -3.094 1.442
H -0.145 -3.102 2.393
H 0.817 0.470 1.743
H 2.324 -0.023 -0.264
H 1.434 1.000 -2.247
H -1.054 0.743 -2.494
H -1.958 3.066 -2.252
H -2.557 0.982 -0.471
H -1.677 -0.040 1.514